## Conformers, calculated (isolated molecules, atoms numbered as in the SMILES, hydrogens last, ±0.4 kJ/mol)

### CP(C)[C@@H]1CCC[C@H]([C@@](C)(Br)C[N+](=O)[O-])CN1

| conformer | shape | relative energy (kJ/mol) |
| --- | --- | --- |
| 1 | C1-P2-C4-C5 176°; C7-C8-C9-C10 44°; C8-C9-C12-N13 67°; C9-C12-N13-O14 -155° | 0.00 |
| 2 | C1-P2-C4-C5 -69°; C7-C8-C9-C10 50°; C8-C9-C12-N13 174°; C9-C12-N13-O14 99° | 0.55 |
| 3 | C1-P2-C4-C5 47°; C7-C8-C9-C10 45°; C8-C9-C12-N13 66°; C9-C12-N13-O14 30° | 0.77 |
| 4 | C1-P2-C4-C5 -61°; C7-C8-C9-C10 47°; C8-C9-C12-N13 170°; C9-C12-N13-O14 92° | 7.23 |
| 5 | C1-P2-C4-C5 177°; C7-C8-C9-C10 -48°; C8-C9-C12-N13 83°; C9-C12-N13-O14 -112° | 8.68 |

### CP(C)[C@@H]1CCC[C@H]([C@](C)(Br)C[N+](=O)[O-])CN1

| conformer | shape | relative energy (kJ/mol) |
| --- | --- | --- |
| 1 | C1-P2-C4-C5 68°; C7-C8-C9-C10 52°; C8-C9-C12-N13 -55°; C9-C12-N13-O14 97° | 0.00 |
| 2 | C1-P2-C4-C5 169°; C7-C8-C9-C10 179°; C8-C9-C12-N13 -62°; C9-C12-N13-O14 105° | 7.37 |
| 3 | C1-P2-C4-C5 -164°; C7-C8-C9-C10 -58°; C8-C9-C12-N13 52°; C9-C12-N13-O14 101° | 8.44 |
| 4 | C1-P2-C4-C5 -62°; C7-C8-C9-C10 -177°; C8-C9-C12-N13 -171°; C9-C12-N13-O14 -94° | 9.97 |
| 5 | C1-P2-C4-C5 -65°; C7-C8-C9-C10 -58°; C8-C9-C12-N13 53°; C9-C12-N13-O14 -79° | 10.25 |